# Enthalpies of homolysis (calculated, gas phase, 298.15 K, some bonds left out, ±2 kJ/mol)

## CP(C)C1CCCNC1

| bond | radicals formed | enthalpy of homolysis (kJ/mol) |
| --- | --- | --- |
| C-H | CP(C)C1C[CH]CNC1 + hydrogen atom ([H]) | 416.3 |
| C-H | CP(C)C1[CH]CCNC1 + hydrogen atom ([H]) | 412.9 |
| C-H | [CH2]P(C)C1CCCNC1 + hydrogen atom ([H]) | 406.7 |
| N-H | CP(C)C1CCC[N]C1 + hydrogen atom ([H]) | 394.9 |
| C-H | CP(C)[C]1CCCNC1 + hydrogen atom ([H]) | 394.7 |
| C-H | CP(C)C1CC[CH]NC1 + hydrogen atom ([H]) | 382.9 |
| C-H | CP(C)C1[CH]NCCC1 + hydrogen atom ([H]) | 381.1 |
| C-P | methyl radical ([CH3]) + C[P]C1CCCNC1 | 310.9 |
| C-P | C[P]C + [CH]1CCCNC1 | 300.3 |

## CP(C)C1CCCOC1

| bond | radicals formed | enthalpy of homolysis (kJ/mol) |
| --- | --- | --- |
| C-H | CP(C)C1C[CH]COC1 + hydrogen atom ([H]) | 419.6 |
| C-H | CP(C)C1[CH]CCOC1 + hydrogen atom ([H]) | 411.6 |
| C-H | [CH2]P(C)C1CCCOC1 + hydrogen atom ([H]) | 407.5 |
| C-H | CP(C)C1CC[CH]OC1 + hydrogen atom ([H]) | 402.4 |
| C-H | CP(C)C1[CH]OCCC1 + hydrogen atom ([H]) | 398.9 |
| C-H | CP(C)[C]1CCCOC1 + hydrogen atom ([H]) | 398.0 |
| C-P | methyl radical ([CH3]) + C[P]C1CCCOC1 | 311.0 |
| C-P | C[P]C + [CH]1CCCOC1 | 302.8 |

## CP(C)C1CCCS1

| bond | radicals formed | enthalpy of homolysis (kJ/mol) |
| --- | --- | --- |
| C-H | CP(C)C1C[CH]CS1 + hydrogen atom ([H]) | 411.8 |
| C-H | [CH2]P(C)C1CCCS1 + hydrogen atom ([H]) | 408.3 |
| C-H | CP(C)C1[CH]CCS1 + hydrogen atom ([H]) | 407.7 |
| C-H | CP(C)C1CC[CH]S1 + hydrogen atom ([H]) | 383.9 |
| C-H | CP(C)[C]1CCCS1 + hydrogen atom ([H]) | 364.6 |
| C-P | methyl radical ([CH3]) + C[P]C1CCCS1 | 309.4 |
| C-P | C[P]C + [CH]1CCCS1 | 271.2 |

## CP(C)C1CCNC1CN1CCc2[nH]ncc21

| bond | radicals formed | enthalpy of homolysis (kJ/mol) |
| --- | --- | --- |
| C-H | CP(C)C1CCNC1CN1CCc2[nH]n[c]c21 + hydrogen atom ([H]) | 490.2 |
| C-H | CP(C)C1[CH]CNC1CN1CCc2[nH]ncc21 + hydrogen atom ([H]) | 408.4 |
| C-H | [CH2]P(C)C1CCNC1CN1CCc2[nH]ncc21 + hydrogen atom ([H]) | 406.5 |
| N-H | CP(C)C1CC[N]C1CN1CCc2[nH]ncc21 + hydrogen atom ([H]) | 387.5 |
| C-H | CP(C)[C]1CCNC1CN1CCc2[nH]ncc21 + hydrogen atom ([H]) | 385.0 |
| C-H | CP(C)C1CCNC1[CH]N1CCc2[nH]ncc21 + hydrogen atom ([H]) | 383.5 |
| C-H | CP(C)C1CCNC1CN1[CH]Cc2[nH]ncc21 + hydrogen atom ([H]) | 381.9 |
| C-H | CP(C)C1C[CH]NC1CN1CCc2[nH]ncc21 + hydrogen atom ([H]) | 380.7 |
| C-H | CP(C)C1CCN[C]1CN1CCc2[nH]ncc21 + hydrogen atom ([H]) | 371.6 |
| N-H | CP(C)C1CCNC1CN1CCC2=C1C=N[N]2 + hydrogen atom ([H]) | 353.0 |
| C-H | CP(C)C1CCNC1CN1C[CH]c2[nH]ncc21 + hydrogen atom ([H]) | 345.1 |
| C-P | methyl radical ([CH3]) + C[P]C1CCNC1CN1CCc2[nH]ncc21 | 312.4 |
| C-C | CP(C)C1[CH]NCC1 + [CH2]N1CCc2[nH]ncc21 | 310.7 |
| C-P | C[P]C + [CH]1CCNC1CN1CCc2[nH]ncc21 | 294.8 |
| C-N | [CH2]C1NCCC1P(C)C + c1n[nH]c2c1[N]CC2 | 282.0 |

## CP(C)C1CCNC2(CCO)CCCC12

| bond | radicals formed | enthalpy of homolysis (kJ/mol) |
| --- | --- | --- |
| O-H | CP(C)C1CCNC2(CC[O])CCCC12 + hydrogen atom ([H]) | 451.7 |
| C-H | CP(C)C1CCNC2([CH]CO)CCCC12 + hydrogen atom ([H]) | 415.6 |
| C-H | CP(C)C1CCNC2(CCO)[CH]CCC12 + hydrogen atom ([H]) | 405.5 |
| C-H | CP(C)C1[CH]CNC2(CCO)CCCC12 + hydrogen atom ([H]) | 403.8 |
| C-H | [CH2]P(C)C1CCNC2(CCO)CCCC12 + hydrogen atom ([H]) | 403.7 |
| C-H | CP(C)C1CCNC2(CCO)CC[CH]C12 + hydrogen atom ([H]) | 400.6 |
| C-H | CP(C)C1CCNC2(CCO)C[CH]CC12 + hydrogen atom ([H]) | 396.9 |
| C-O | [CH2]CC12CCCC1C(P(C)C)CCN2 + hydroxyl radical ([OH]) | 395.1 |
| C-H | CP(C)C1C[CH]NC2(CCO)CCCC12 + hydrogen atom ([H]) | 394.0 |
| N-H | CP(C)C1CC[N]C2(CCO)CCCC12 + hydrogen atom ([H]) | 392.3 |
| C-H | CP(C)C1CCNC2(CCO)CCC[C]12 + hydrogen atom ([H]) | 391.6 |
| C-H | CP(C)C1CCNC2(C[CH]O)CCCC12 + hydrogen atom ([H]) | 383.0 |
| C-H | CP(C)[C]1CCNC2(CCO)CCCC12 + hydrogen atom ([H]) | 379.4 |
| C-C | [CH2]C12CCCC1C(P(C)C)CCN2 + [CH2]O | 364.7 |
| C-C | CP(C)C1CCN[C]2CCCC21 + [CH2]CO | 344.7 |
| C-P | methyl radical ([CH3]) + C[P]C1CCNC2(CCO)CCCC12 | 307.4 |
| C-P | C[P]C + OCCC12CCCC1[CH]CCN2 | 287.4 |

## CP(C)C1CCNCO1

| bond | radicals formed | enthalpy of homolysis (kJ/mol) |
| --- | --- | --- |
| N-H | CP(C)C1CC[N]CO1 + hydrogen atom ([H]) | 413.6 |
| C-H | [CH2]P(C)C1CCNCO1 + hydrogen atom ([H]) | 412.4 |
| C-H | CP(C)C1CCN[CH]O1 + hydrogen atom ([H]) | 406.1 |
| C-H | CP(C)[C]1CCNCO1 + hydrogen atom ([H]) | 385.6 |
| C-P | methyl radical ([CH3]) + C[P]C1CCNCO1 | 315.5 |
| C-P | C[P]C + [CH]1CCNCO1 | 288.3 |

## CP(C)C1CCNS1

| bond | radicals formed | enthalpy of homolysis (kJ/mol) |
| --- | --- | --- |
| C-H | [CH2]P(C)C1CCNS1 + hydrogen atom ([H]) | 409.0 |
| C-H | CP(C)C1[CH]CNS1 + hydrogen atom ([H]) | 403.9 |
| C-H | CP(C)C1C[CH]NS1 + hydrogen atom ([H]) | 398.1 |
| C-H | CP(C)[C]1CCNS1 + hydrogen atom ([H]) | 367.7 |
| N-H | CP(C)C1CC[N]S1 + hydrogen atom ([H]) | 332.6 |
| C-P | methyl radical ([CH3]) + C[P]C1CCNS1 | 309.6 |
| C-P | C[P]C + [CH]1CCNS1 | 274.3 |

## CP(C)C1CCOC1

| bond | radicals formed | enthalpy of homolysis (kJ/mol) |
| --- | --- | --- |
| C-H | [CH2]P(C)C1CCOC1 + hydrogen atom ([H]) | 411.1 |
| C-H | CP(C)C1[CH]COC1 + hydrogen atom ([H]) | 408.1 |
| C-H | CP(C)C1C[CH]OC1 + hydrogen atom ([H]) | 391.3 |
| C-H | CP(C)C1[CH]OCC1 + hydrogen atom ([H]) | 389.5 |
| C-H | CP(C)[C]1CCOC1 + hydrogen atom ([H]) | 389.5 |
| C-P | methyl radical ([CH3]) + C[P]C1CCOC1 | 313.4 |
| C-P | C[P]C + [CH]1CCOC1 | 295.2 |